## Calculated enthalpies of homolysis (isolated molecules, 298.15 K, machine-learned potential, ±2 kJ/mol)

### C#CCNC(=O)CSC

bond: radicals formed; enthalpy of homolysis (kJ/mol)
C-H: [C]#CCNC(=O)CSC + hydrogen atom, [H]; 558
C-C: [C]#C + [CH2]NC(=O)CSC; 486
N-H: C#CC[N]C(=O)CSC + hydrogen atom, [H]; 459
C-N: C#CC[NH] + CSC[C]=O; 412
C-H: C#CCNC(=O)CS[CH2] + hydrogen atom, [H]; 398
C-H: C#CCNC(=O)[CH]SC + hydrogen atom, [H]; 374
C-N: C#C[CH2] + CSCC([NH])=O; 352
C-H: C#C[CH]NC(=O)CSC + hydrogen atom, [H]; 344
C-C: C#CCN[C]=O + [CH2]SC; 343
C-S: C#CCNC(=O)C[S] + methyl radical, [CH3]; 313
C-S: C#CCNC([CH2])=O + C[S]; 297

### C=C(C)CC(=O)NCN

C-H: [CH]=C(C)CC(=O)NCN + hydrogen atom, [H]; 469
N-H: C=C(C)CC(=O)[N]CN + hydrogen atom, [H]; 458
N-H: C=C(C)CC(=O)NC[NH] + hydrogen atom, [H]; 427
C-C: C=[C]CC(=O)NCN + methyl radical, [CH3]; 419
C-N: C=C(C)C[C]=O + [NH]CN; 409
C-C: C=[C]C + [CH2]C(=O)NCN; 401
C-N: C=C(C)CC([NH])=O + [CH2]N; 392
C-H: C=C(C)CC(=O)N[CH]N + hydrogen atom, [H]; 391
C-H: [CH2]C(=C)CC(=O)NCN + hydrogen atom, [H]; 379
C-H: C=C(C)[CH]C(=O)NCN + hydrogen atom, [H]; 373
C-N: [CH2]NC(=O)CC(=C)C + amino radical, [NH2]; 346
C-C: [CH2]C(=C)C + NCN[C]=O; 316

### C=C(C)CNC(C)=O

C-H: [CH]=C(C)CNC(C)=O + hydrogen atom, [H]; 469
N-H: C=C(C)C[N]C(C)=O + hydrogen atom, [H]; 452
C-C: C=[C]CNC(C)=O + methyl radical, [CH3]; 424
C-H: [CH2]C(=O)NCC(=C)C + hydrogen atom, [H]; 412
C-N: C=C(C)C[NH] + acetyl radical, C[C]=O; 405
C-C: C=[C]C + [CH2]NC(C)=O; 386
C-H: [CH2]C(=C)CNC(C)=O + hydrogen atom, [H]; 373
C-C: C=C(C)CN[C]=O + methyl radical, [CH3]; 369
C-N: [CH2]C(=C)C + CC([NH])=O; 346
C-H: C=C(C)[CH]NC(C)=O + hydrogen atom, [H]; 342

### C=CCC(=O)NCC

C-H: [CH]=CCC(=O)NCC + hydrogen atom, [H]; 465
N-H: C=CCC(=O)[N]CC + hydrogen atom, [H]; 453
C-H: C=[C]CC(=O)NCC + hydrogen atom, [H]; 452
C-H: [CH2]CNC(=O)CC=C + hydrogen atom, [H]; 428
C-C: vinyl radical, [CH]=C + [CH2]C(=O)NCC; 404
C-N: C=CC[C]=O + CC[NH]; 403
C-N: C=CCC([NH])=O + ethyl radical, [CH2]C; 403
C-H: C=CCC(=O)N[CH]C + hydrogen atom, [H]; 389
C-C: [CH2]NC(=O)CC=C + methyl radical, [CH3]; 346
C-H: C=C[CH]C(=O)NCC + hydrogen atom, [H]; 341
C-C: allyl radical, [CH2]C=C + CCN[C]=O; 303

### C=CCC(=O)NCCC

C-H: [CH]=CCC(=O)NCCC + hydrogen atom, [H]; 466
N-H: C=CCC(=O)[N]CCC + hydrogen atom, [H]; 454
C-H: C=[C]CC(=O)NCCC + hydrogen atom, [H]; 452
C-H: [CH2]CCNC(=O)CC=C + hydrogen atom, [H]; 425
C-H: C=CCC(=O)NC[CH]C + hydrogen atom, [H]; 417
C-N: C=CCC([NH])=O + [CH2]CC; 408
C-C: vinyl radical, [CH]=C + [CH2]C(=O)NCCC; 407
C-N: C=CC[C]=O + CCC[NH]; 407
C-H: C=CCC(=O)N[CH]CC + hydrogen atom, [H]; 390
C-C: [CH2]CNC(=O)CC=C + methyl radical, [CH3]; 381
C-H: C=C[CH]C(=O)NCCC + hydrogen atom, [H]; 352
C-C: [CH2]NC(=O)CC=C + ethyl radical, [CH2]C; 346
C-C: allyl radical, [CH2]C=C + CCCN[C]=O; 307

### C=CCC(=O)NCCN

C-H: [CH]=CCC(=O)NCCN + hydrogen atom, [H]; 464
N-H: C=CCC(=O)[N]CCN + hydrogen atom, [H]; 454
C-H: C=[C]CC(=O)NCCN + hydrogen atom, [H]; 450
N-H: C=CCC(=O)NCC[NH] + hydrogen atom, [H]; 418
C-N: C=CCC([NH])=O + [CH2]CN; 413
C-N: C=CC[C]=O + [NH]CCN; 407
C-C: vinyl radical, [CH]=C + [CH2]C(=O)NCCN; 405
C-H: C=CCC(=O)N[CH]CN + hydrogen atom, [H]; 387
C-H: C=CCC(=O)NC[CH]N + hydrogen atom, [H]; 380
C-N: [CH2]CNC(=O)CC=C + amino radical, [NH2]; 368
C-H: C=C[CH]C(=O)NCCN + hydrogen atom, [H]; 346
C-C: [CH2]NC(=O)CC=C + [CH2]N; 322
C-C: allyl radical, [CH2]C=C + NCCN[C]=O; 304

### C=CCC(=O)NCN

C-H: [CH]=CCC(=O)NCN + hydrogen atom, [H]; 466
N-H: C=CCC(=O)[N]CN + hydrogen atom, [H]; 457
C-H: C=[C]CC(=O)NCN + hydrogen atom, [H]; 452
N-H: C=CCC(=O)NC[NH] + hydrogen atom, [H]; 429
C-N: C=CC[C]=O + [NH]CN; 408
C-C: vinyl radical, [CH]=C + [CH2]C(=O)NCN; 407
C-H: C=CCC(=O)N[CH]N + hydrogen atom, [H]; 396
C-N: C=CCC([NH])=O + [CH2]N; 393
C-H: C=C[CH]C(=O)NCN + hydrogen atom, [H]; 350
C-N: [CH2]NC(=O)CC=C + amino radical, [NH2]; 346
C-C: allyl radical, [CH2]C=C + NCN[C]=O; 307

### C=CCC(=O)NCOC

C-H: [CH]=CCC(=O)NCOC + hydrogen atom, [H]; 468
N-H: C=CCC(=O)[N]COC + hydrogen atom, [H]; 459
C-H: C=[C]CC(=O)NCOC + hydrogen atom, [H]; 453
C-N: C=CC[C]=O + COC[NH]; 409
C-N: C=CCC([NH])=O + [CH2]OC; 409
C-C: vinyl radical, [CH]=C + [CH2]C(=O)NCOC; 407
C-H: [CH2]OCNC(=O)CC=C + hydrogen atom, [H]; 404
C-H: C=CCC(=O)N[CH]OC + hydrogen atom, [H]; 395
C-H: C=C[CH]C(=O)NCOC + hydrogen atom, [H]; 359
C-O: C=CCC(=O)NC[O] + methyl radical, [CH3]; 354
C-O: [CH2]NC(=O)CC=C + methoxy radical, C[O]; 345
C-C: allyl radical, [CH2]C=C + COCN[C]=O; 307